Computed isomers of C15H24N4O2 (isolated molecules, 298.15 K, machine-learned potential, ±0.04 eV)

{"isomer": "N[C@H]1CC[C@](N)(/C=N/O)C[C@@H]1Nc1ccccc1CCO", "enthalpy_above_the_lowest_of_these_ev": 0.541}
{"isomer": "CNC[C@H](OC(=O)c1ccc(NN)cc1)[C@@H]1CCCCN1", "enthalpy_above_the_lowest_of_these_ev": 0.000}